# Isomers (computed, isolated molecules, 298.15 K)

## C7H9NO5 (±0.01 eV)

isomer	enthalpy above the lowest of these (eV)
CC(=O)OC(=O)/C=C\[C@H](O)C(N)=O	0.000
CC(=O)OC(=O)/C=C/[C@H](O)C(N)=O	0.133

## C12H16 (±0.01 eV)

isomer	enthalpy above the lowest of these (eV)
C[C@H]1CC[C@H](c2ccccc2)C1	0.005
C[C@H]1CC[C@@H](c2ccccc2)C1	0.000

## C8H11NO2 (±0.009 eV)

isomer	enthalpy above the lowest of these (eV)
C=C[C@H](N/C=C/C=O)C(C)=O	0.045
C=C[C@H](N/C=C\C=O)C(C)=O	0.000

## C5H7ClS (±0.007 eV)

isomer	enthalpy above the lowest of these (eV)
S/C(=C\Cl)C1CC1	0.000
S/C(=C/Cl)C1CC1	0.101

## C8H13NO3 (±0.01 eV)

isomer	enthalpy above the lowest of these (eV)
CC(C)(C)[C@H]1C(=O)N[C@H]1C(=O)O	0.138
CC(C)(C)[C@H]1C(=O)N[C@@H]1C(=O)O	0.000

## C7H14NO3P (±0.02 eV)

isomer	enthalpy above the lowest of these (eV)
COC(=O)CN(C=O)CP(C)C	0.836
CC(=O)OCNC(=O)CP(C)C	0.000
CP(C)CC(=O)OC(=O)CCN	0.523
CP(C)[C@H](O)CC(=O)CC(N)=O	0.502
CO/C(CC(=O)O)=N/CP(C)C	1.042
CC(=O)OCN(C=O)CP(C)C	0.545
COCCC(=O)O/N=C/P(C)C	3.071
COC(=O)COC(=N)CP(C)C	1.046

## C7H14BNO2 (±0.009 eV)

isomer	enthalpy above the lowest of these (eV)
C=C[C@H](CC)N/C=C/B(O)O	0.023
C=C[C@H](CC)N/C=C\B(O)O	0.000

## C11H14N2O3 (±0.03 eV)

isomer	enthalpy above the lowest of these (eV)
CC(=O)OCNC(=O)c1cccc(CN)c1	0.095
CC(=O)O[C@H](CN)NC(=O)c1ccccc1	0.000
CC(=O)NCNC(=O)c1cccc(CO)c1	0.008
COc1cccc(C(=O)NCNC(C)=O)c1	0.248